Relaxed molecules: calculated positions (Å); atoms in the order of the SMILES, hydrogens last

**C=CCN(C)/C=C\C1CC1**

{"atoms": ["C", "C", "C", "N", "C", "C", "C", "C", "C", "C", "H", "H", "H", "H", "H", "H", "H", "H", "H", "H", "H", "H", "H", "H", "H"],
 "positions": [[-2.345, -1.065, 1.029], [-2.175, -0.77, -0.258], [-0.859, -0.796, -0.98], [0.231, -1.356, -0.197], [0.302, -2.8, -0.3], [1.471, -0.708, -0.282], [1.684, 0.592, -0.032], [0.661, 1.54, 0.449], [0.437, 2.846, -0.281], [1.104, 2.841, 1.062], [-3.322, -1.015, 1.487], [-1.504, -1.359, 1.642], [-3.028, -0.477, -0.861], [-0.595, 0.22, -1.275], [-0.979, -1.364, -1.915], [0.589, -3.131, -1.309], [-0.67, -3.227, -0.063], [1.025, -3.187, 0.414], [2.312, -1.342, -0.548], [2.689, 0.968, -0.17], [-0.221, 1.086, 0.881], [-0.574, 3.22, -0.346], [1.053, 3.035, -1.148], [2.167, 3.03, 1.095], [0.547, 3.216, 1.907]]}

**C/N=C(\CC(C)=O)CC(C)C**

{"atoms": ["C", "N", "C", "C", "C", "C", "O", "C", "C", "C", "C", "H", "H", "H", "H", "H", "H", "H", "H", "H", "H", "H", "H", "H", "H", "H", "H", "H"],
 "positions": [[0.011, -2.012, -2.053], [0.073, -1.531, -0.681], [-0.677, -0.575, -0.307], [-1.663, 0.183, -1.18], [-1.112, 1.567, -1.489], [0.039, 1.633, -2.458], [-1.563, 2.555, -0.956], [-0.635, -0.107, 1.127], [0.628, -0.463, 1.901], [1.834, 0.285, 1.347], [0.435, -0.144, 3.378], [0.434, -1.283, -2.748], [0.599, -2.921, -2.127], [-1.008, -2.237, -2.374], [-2.599, 0.321, -0.64], [-1.851, -0.348, -2.11], [-0.261, 1.217, -3.421], [0.866, 1.026, -2.085], [0.36, 2.662, -2.582], [-1.512, -0.532, 1.627], [-0.786, 0.978, 1.148], [0.804, -1.534, 1.784], [1.677, 1.365, 1.414], [2.015, 0.025, 0.304], [2.735, 0.045, 1.913], [1.326, -0.399, 3.951], [0.241, 0.921, 3.52], [-0.407, -0.697, 3.797]]}

**N#CCC=C=CCl**

{"atoms": ["N", "C", "C", "C", "C", "C", "Cl", "H", "H", "H", "H"],
 "positions": [[-2.086, 2.421, -1.267], [-1.528, 1.771, -0.49], [-0.831, 0.926, 0.483], [-0.528, -0.437, -0.089], [0.682, -0.927, -0.145], [1.894, -1.402, -0.208], [2.596, -2.324, 1.081], [-1.468, 0.829, 1.362], [0.087, 1.422, 0.789], [-1.363, -1.018, -0.459], [2.542, -1.262, -1.059]]}